Bond dissociation enthalpies (computed, gas phase, 298.15 K, some bonds left out, from a machine-learned potential, ±2 kJ/mol)

CC(C)CCCC#N

| bond | radicals formed | bond dissociation enthalpy (kJ/mol) |
| --- | --- | --- |
| C-C | [CH3] (methyl radical) + C[CH]CCCC#N | 368.9 |
| C-C | C[CH]C (isopropyl radical) + [CH2]CCC#N | 367.1 |
| C-C | [CH2]C(C)C + [CH2]CC#N | 379.0 |
| C-C | [CH2]CC(C)C + [CH2]C#N | 349.1 |
| C-C | [CH2]CCC(C)C + [C]#N | 508.7 |
| C-H | [CH2]C(C)CCCC#N + [H] (hydrogen atom) | 425.2 |
| C-H | C[C](C)CCCC#N + [H] (hydrogen atom) | 404.1 |
| C-H | CC(C)[CH]CCC#N + [H] (hydrogen atom) | 417.7 |
| C-H | CC(C)C[CH]CC#N + [H] (hydrogen atom) | 416.7 |
| C-H | CC(C)CC[CH]C#N + [H] (hydrogen atom) | 388.0 |

CN=C(CC#N)OC

| bond | radicals formed | bond dissociation enthalpy (kJ/mol) |
| --- | --- | --- |
| C-N | [CH3] (methyl radical) + COC(=[N])CC#N | 337.1 |
| C-C | CN=[C]OC + [CH2]C#N | 352.9 |
| C-C | [CH2]C(=NC)OC + [C]#N | 465.7 |
| C-O | CN=[C]CC#N + C[O] (methoxy radical) | 402.4 |
| C-O | CN=C([O])CC#N + [CH3] (methyl radical) | 300.9 |
| C-H | [CH2]N=C(CC#N)OC + [H] (hydrogen atom) | 375.3 |
| C-H | CN=C([CH]C#N)OC + [H] (hydrogen atom) | 373.9 |
| C-H | [CH2]OC(CC#N)=NC + [H] (hydrogen atom) | 416.4 |

O=Cc1ccc(Cl)cc1

| bond | radicals formed | bond dissociation enthalpy (kJ/mol) |
| --- | --- | --- |
| C-C | [CH]=O (formyl radical) + Clc1cc[c]cc1 | 416.1 |
| C-Cl | O=Cc1cc[c]cc1 + [Cl] (chlorine atom) | 404.9 |
| C-H | O=[C]c1ccc(Cl)cc1 + [H] (hydrogen atom) | 381.1 |
| C-H | O=Cc1[c]cc(Cl)cc1 + [H] (hydrogen atom) | 475.2 |
| C-H | O=Cc1c[c]c(Cl)cc1 + [H] (hydrogen atom) | 479.6 |

COC(=O)C=C=CC(F)(F)F

| bond | radicals formed | bond dissociation enthalpy (kJ/mol) |
| --- | --- | --- |
| C-O | C[O] (methoxy radical) + O=[C]C=C=CC(F)(F)F | 421.2 |
| C-C | CO[C]=O + [CH]=C=CC(F)(F)F | 349.5 |
| C-C | [CH]=C=CC(=O)OC + F[C](F)F | 354.3 |
| C-F | COC(=O)C=C=C[C](F)F + [F] (fluorine atom) | 495.1 |
| C-H | [CH2]OC(=O)C=C=CC(F)(F)F + [H] (hydrogen atom) | 416.6 |
| C-H | COC(=O)[C]=C=CC(F)(F)F + [H] (hydrogen atom) | 395.2 |
| C-H | COC(=O)C=C=[C]C(F)(F)F + [H] (hydrogen atom) | 393.3 |

CCCOC(=O)C=CB(O)O

| bond | radicals formed | bond dissociation enthalpy (kJ/mol) |
| --- | --- | --- |
| C-C | [CH3] (methyl radical) + [CH2]COC(=O)C=CB(O)O | 380.9 |
| C-C | [CH2]C (ethyl radical) + [CH2]OC(=O)C=CB(O)O | 374.4 |
| C-O | [CH2]CC + [O]C(=O)C=CB(O)O | 391.0 |
| C-O | CCC[O] + O=[C]C=CB(O)O | 408.1 |
| C-C | CCCO[C]=O + [CH]=CB(O)O | 442.8 |
| C-B | [CH]=CC(=O)OCCC + O[B]O | 503.3 |
| B-O | CCCOC(=O)C=C[B]O + [OH] (hydroxyl radical) | 634.4 |
| C-H | [CH2]CCOC(=O)C=CB(O)O + [H] (hydrogen atom) | 427.1 |
| C-H | C[CH]COC(=O)C=CB(O)O + [H] (hydrogen atom) | 417.7 |
| C-H | CC[CH]OC(=O)C=CB(O)O + [H] (hydrogen atom) | 410.4 |
| C-H | CCCOC(=O)[C]=CB(O)O + [H] (hydrogen atom) | 455.1 |
| C-H | CCCOC(=O)C=[C]B(O)O + [H] (hydrogen atom) | 443.0 |
| O-H | CCCOC(=O)C=CB([O])O + [H] (hydrogen atom) | 489.9 |

C=COCC=Cc1ccc(C#N)cc1

| bond | radicals formed | bond dissociation enthalpy (kJ/mol) |
| --- | --- | --- |
| C-O | [CH]=C (vinyl radical) + N#Cc1ccc(C=CC[O])cc1 | 421.2 |
| C-O | C=C[O] + [CH2]C=Cc1ccc(C#N)cc1 | 190.1 |
| C-C | [CH2]OC=C + [CH]=Cc1ccc(C#N)cc1 | 414.7 |
| C-C | [CH]=CCOC=C + N#Cc1cc[c]cc1 | 491.7 |
| C-C | C=COCC=Cc1cc[c]cc1 + [C]#N | 561.1 |
| C-H | [CH]=COCC=Cc1ccc(C#N)cc1 + [H] (hydrogen atom) | 471.6 |
| C-H | C=[C]OCC=Cc1ccc(C#N)cc1 + [H] (hydrogen atom) | 460.0 |
| C-H | C=CO[CH]C=Cc1ccc(C#N)cc1 + [H] (hydrogen atom) | 323.3 |
| C-H | C=COC[C]=Cc1ccc(C#N)cc1 + [H] (hydrogen atom) | 457.5 |
| C-H | C=COCC=[C]c1ccc(C#N)cc1 + [H] (hydrogen atom) | 431.9 |
| C-H | C=COCC=Cc1[c]cc(C#N)cc1 + [H] (hydrogen atom) | 472.3 |
| C-H | C=COCC=Cc1c[c]c(C#N)cc1 + [H] (hydrogen atom) | 477.3 |

Fc1cc(C2CC2)[nH]n1

| bond | radicals formed | bond dissociation enthalpy (kJ/mol) |
| --- | --- | --- |
| C-F | [F] (fluorine atom) + [c]1cc(C2CC2)[nH]n1 | 541.9 |
| C-C | Fc1c[c][nH]n1 + [CH]1CC1 | 503.3 |
| C-H | Fc1[c]c(C2CC2)[nH]n1 + [H] (hydrogen atom) | 510.2 |
| C-H | Fc1cc([C]2CC2)[nH]n1 + [H] (hydrogen atom) | 411.2 |
| C-H | Fc1cc(C2[CH]C2)[nH]n1 + [H] (hydrogen atom) | 454.7 |
| N-H | FC1=N[N]C(C2CC2)=C1 + [H] (hydrogen atom) | 421.3 |

c1nnnc2c1OCC2

| bond | radicals formed | bond dissociation enthalpy (kJ/mol) |
| --- | --- | --- |
| C-H | [c]1nnnc2c1OCC2 + [H] (hydrogen atom) | 453.7 |
| C-H | [CH]1Cc2nnncc2O1 + [H] (hydrogen atom) | 402.2 |
| C-H | [CH]1COc2cnnnc21 + [H] (hydrogen atom) | 367.6 |